# Calculated enthalpies of isomers (gas phase, 298.15 K, from a machine-learned potential, ±0.016 eV)

## C10H12BF3N2O5S

| isomer | ΔH relative to the lowest isomer listed (eV) |
| --- | --- |
| O=C([C@@H]1C[C@H](O)CN1)[C@@H](OC(F)(F)F)c1csc(B(O)O)n1 | 0.000 |
| O=C([C@@H](OC(F)(F)F)c1csc(B(O)O)n1)[C@H]1C[C@H](O)CN1 | 0.259 |
| O=C([C@@H](OC(F)(F)F)c1csc(B(O)O)n1)[C@H]1C[C@@H](O)CN1 | 0.309 |
| O=C([C@@H]1C[C@@H](O)CN1)[C@@H](OC(F)(F)F)c1csc(B(O)O)n1 | 0.324 |

## C6H9N3

| isomer | ΔH relative to the lowest isomer listed (eV) |
| --- | --- |
| CCc1cnc(N)cn1 | 0.000 |
| Nc1cc(C2CC2)n[nH]1 | 1.417 |
| C#CCCCCN=[N+]=[N-] | 3.619 |